Electron affinities of radicals, computed (isolated molecules, 298.15 K, from a machine-learned potential, ±0.5 kcal/mol)

| radical | anion | electron affinity (kcal/mol) |
| --- | --- | --- |
| [O]Cc1cncc([N+](=O)[O-])c1 | O=[N+]([O-])c1cncc(C[O-])c1 | 65.0 |